Calculated torsional energies (gas phase, the rest relaxed at each angle, atoms numbered as in the SMILES, hydrogens last, machine-learned potential, ±0.004 eV):

CCC(N)=S

{"c1_c2_c3_n4_angle_degrees": 0, "relative_energy_ev": 0.035}
{"c1_c2_c3_n4_angle_degrees": 30, "relative_energy_ev": 0.032}
{"c1_c2_c3_n4_angle_degrees": 60, "relative_energy_ev": 0.022}
{"c1_c2_c3_n4_angle_degrees": 90, "relative_energy_ev": 0.003}
{"c1_c2_c3_n4_angle_degrees": 120, "relative_energy_ev": 0.000}
{"c1_c2_c3_n4_angle_degrees": 150, "relative_energy_ev": 0.000}
{"c1_c2_c3_n4_angle_degrees": 180, "relative_energy_ev": 0.002}
{"c1_c2_c3_n4_angle_degrees": 210, "relative_energy_ev": 0.000}
{"c1_c2_c3_n4_angle_degrees": 240, "relative_energy_ev": 0.000}
{"c1_c2_c3_n4_angle_degrees": 270, "relative_energy_ev": 0.003}
{"c1_c2_c3_n4_angle_degrees": 300, "relative_energy_ev": 0.022}
{"c1_c2_c3_n4_angle_degrees": 330, "relative_energy_ev": 0.032}

CC(C)(C)CO

{"c1_c2_c5_o6_angle_degrees": 0, "relative_energy_ev": 0.243}
{"c1_c2_c5_o6_angle_degrees": 30, "relative_energy_ev": 0.110}
{"c1_c2_c5_o6_angle_degrees": 60, "relative_energy_ev": 0.000}
{"c1_c2_c5_o6_angle_degrees": 90, "relative_energy_ev": 0.104}
{"c1_c2_c5_o6_angle_degrees": 120, "relative_energy_ev": 0.243}
{"c1_c2_c5_o6_angle_degrees": 150, "relative_energy_ev": 0.109}
{"c1_c2_c5_o6_angle_degrees": 180, "relative_energy_ev": 0.000}
{"c1_c2_c5_o6_angle_degrees": 210, "relative_energy_ev": 0.109}
{"c1_c2_c5_o6_angle_degrees": 240, "relative_energy_ev": 0.243}
{"c1_c2_c5_o6_angle_degrees": 270, "relative_energy_ev": 0.104}
{"c1_c2_c5_o6_angle_degrees": 300, "relative_energy_ev": 0.000}
{"c1_c2_c5_o6_angle_degrees": 330, "relative_energy_ev": 0.110}

C#CC(C)(OC)OC

{"c2_c3_o5_c6_angle_degrees": 0, "relative_energy_ev": 0.216}
{"c2_c3_o5_c6_angle_degrees": 30, "relative_energy_ev": 0.080}
{"c2_c3_o5_c6_angle_degrees": 60, "relative_energy_ev": 0.000}
{"c2_c3_o5_c6_angle_degrees": 90, "relative_energy_ev": 0.144}
{"c2_c3_o5_c6_angle_degrees": 120, "relative_energy_ev": 0.319}
{"c2_c3_o5_c6_angle_degrees": 150, "relative_energy_ev": 0.320}
{"c2_c3_o5_c6_angle_degrees": 180, "relative_energy_ev": 0.324}
{"c2_c3_o5_c6_angle_degrees": 210, "relative_energy_ev": 0.320}
{"c2_c3_o5_c6_angle_degrees": 240, "relative_energy_ev": 0.319}
{"c2_c3_o5_c6_angle_degrees": 270, "relative_energy_ev": 0.144}
{"c2_c3_o5_c6_angle_degrees": 300, "relative_energy_ev": 0.000}
{"c2_c3_o5_c6_angle_degrees": 330, "relative_energy_ev": 0.080}

C/C=C/[S@@](C)=O

{"c2_c3_s4_c5_angle_degrees": 0, "relative_energy_ev": 0.177}
{"c2_c3_s4_c5_angle_degrees": 30, "relative_energy_ev": 0.171}
{"c2_c3_s4_c5_angle_degrees": 60, "relative_energy_ev": 0.169}
{"c2_c3_s4_c5_angle_degrees": 90, "relative_energy_ev": 0.104}
{"c2_c3_s4_c5_angle_degrees": 120, "relative_energy_ev": 0.055}
{"c2_c3_s4_c5_angle_degrees": 150, "relative_energy_ev": 0.091}
{"c2_c3_s4_c5_angle_degrees": 180, "relative_energy_ev": 0.165}
{"c2_c3_s4_c5_angle_degrees": 210, "relative_energy_ev": 0.084}
{"c2_c3_s4_c5_angle_degrees": 240, "relative_energy_ev": 0.000}
{"c2_c3_s4_c5_angle_degrees": 270, "relative_energy_ev": 0.065}
{"c2_c3_s4_c5_angle_degrees": 300, "relative_energy_ev": 0.191}
{"c2_c3_s4_c5_angle_degrees": 330, "relative_energy_ev": 0.224}

C[C@@H](C#N)c1ccc(C#N)cc1

{"c1_c2_c5_c6_angle_degrees": 0, "relative_energy_ev": 0.061}
{"c1_c2_c5_c6_angle_degrees": 30, "relative_energy_ev": 0.057}
{"c1_c2_c5_c6_angle_degrees": 60, "relative_energy_ev": 0.015}
{"c1_c2_c5_c6_angle_degrees": 90, "relative_energy_ev": 0.001}
{"c1_c2_c5_c6_angle_degrees": 120, "relative_energy_ev": 0.029}
{"c1_c2_c5_c6_angle_degrees": 150, "relative_energy_ev": 0.066}
{"c1_c2_c5_c6_angle_degrees": 180, "relative_energy_ev": 0.060}
{"c1_c2_c5_c6_angle_degrees": 210, "relative_energy_ev": 0.056}
{"c1_c2_c5_c6_angle_degrees": 240, "relative_energy_ev": 0.015}
{"c1_c2_c5_c6_angle_degrees": 270, "relative_energy_ev": 0.000}
{"c1_c2_c5_c6_angle_degrees": 300, "relative_energy_ev": 0.028}
{"c1_c2_c5_c6_angle_degrees": 330, "relative_energy_ev": 0.066}